Calculated dissociation curves (isolated molecules, molecules kept rigid in the shapes that they have in contact, zero with the same shapes far apart, machine-learned potential, ±0.1 kcal/mol):

CC[P@@H]C and C1CO1, P···O

distance (Å): interaction energy (kcal/mol)
- 2.83: -2.9
- 3.03: -4.4
- 3.23: -4.7
- 3.43: -4.5
- 3.63: -4.0
- 3.93: -3.2
- 4.23: -2.4
- 4.73: -1.5
- 5.23: -0.9
- 6.23: -0.4
- 7.23: -0.2
- 9.23: -0.1

C/C=C/C(C)=O and CC=O, C···C

- 2.79: -2.6
- 2.99: -4.9
- 3.19: -5.5
- 3.39: -5.2
- 3.59: -4.5
- 3.89: -3.5
- 4.19: -2.7
- 4.69: -1.7
- 5.19: -1.1
- 6.19: -0.6
- 7.19: -0.3
- 9.19: -0.1

C[SiH2]N and CC#N, Si···C

- 3.23: -2.4
- 3.43: -4.3
- 3.63: -4.7
- 3.83: -4.5
- 4.03: -4.0
- 4.33: -3.1
- 4.63: -2.4
- 5.13: -1.5
- 5.63: -1.0
- 6.63: -0.5
- 7.63: -0.3
- 9.63: -0.1

CSC(=O)CN and c1ccccc1, S···C

- 3.46: -3.2
- 3.66: -4.9
- 3.86: -5.3
- 4.06: -5.1
- 4.26: -4.5
- 4.56: -3.7
- 4.86: -2.8
- 5.36: -1.8
- 5.86: -1.1
- 6.86: -0.5
- 7.86: -0.2
- 9.86: 0.0